## Vibrations of CS(=O)(=O)[C@@H]1C[C@@H]2CCC[C@H]1C2, C9H16O2S (computed, isolated molecules, harmonic)

Vibrational wavenumbers, cm⁻¹: 50, 127, 136, 196, 210, 246, 272, 304, 326, 344, 387, 432, 455, 496, 521, 553, 671, 718, 760, 777, 809, 828, 879, 896, 910, 917, 962, 971, 980, 991, 1022, 1033, 1040, 1090, 1096, 1124, 1144, 1170, 1181, 1193, 1222, 1264, 1283, 1299, 1304, 1309, 1330, 1349, 1354, 1358, 1366, 1374, 1379, 1394, 1407, 1462, 1464, 1489, 1494, 1500, 1508, 1525, 3023, 3028, 3035, 3048, 3058, 3060, 3060, 3067, 3077, 3088, 3094, 3094, 3108, 3116, 3165, 3172
Zero-point energy: 646 kJ/mol
Entropy at 298.15 K (vibrations below 60 cm^-1 counted as 60): 426.4 J/(mol K)
Rotational constants (GHz): 1.559, 0.658, 0.631